**Calculated bond dissociation enthalpy by substituent (gas phase, 298.15 K, ±0.02 eV)**

substituent: molecule; product; bond dissociation enthalpy (eV)
- bromo: CC(C)(Br)C[N+](=O)[O-]; [CH2]C(C)(Br)C[N+](=O)[O-] + [H]; 4.341
- methylsulfonyl: CC(C)(C[N+](=O)[O-])S(C)(=O)=O; [CH2]C(C)(C[N+](=O)[O-])S(C)(=O)=O + [H]; 4.384
- carbamoyl: CC(C)(C[N+](=O)[O-])C(N)=O; [CH2]C(C)(C[N+](=O)[O-])C(N)=O + [H]; 4.392
- methylthio: CSC(C)(C)C[N+](=O)[O-]; [CH2]C(C)(C[N+](=O)[O-])SC + [H]; 4.398
- acetyl: CC(=O)C(C)(C)C[N+](=O)[O-]; [CH2]C(C)(C[N+](=O)[O-])C(C)=O + [H]; 4.407
- tert-butyl: CC(C)(C)C(C)(C)C[N+](=O)[O-]; [CH2]C(C)(C[N+](=O)[O-])C(C)(C)C + [H]; 4.411
- dimethylamino: CN(C)C(C)(C)C[N+](=O)[O-]; [CH2]C(C)(C[N+](=O)[O-])N(C)C + [H]; 4.418
- isopropyl: CC(C)C(C)(C)C[N+](=O)[O-]; [CH2]C(C)(C[N+](=O)[O-])C(C)C + [H]; 4.421
- chloro: CC(C)(Cl)C[N+](=O)[O-]; [CH2]C(C)(Cl)C[N+](=O)[O-] + [H]; 4.422
- mercapto: CC(C)(S)C[N+](=O)[O-]; [CH2]C(C)(S)C[N+](=O)[O-] + [H]; 4.422
- cyclopropyl: CC(C)(C[N+](=O)[O-])C1CC1; [CH2]C(C)(C[N+](=O)[O-])C1CC1 + [H]; 4.428
- H: CC(C)C[N+](=O)[O-]; [CH2]C(C)C[N+](=O)[O-] + [H]; 4.430
- aminomethyl: CC(C)(CN)C[N+](=O)[O-]; [CH2]C(C)(CN)C[N+](=O)[O-] + [H]; 4.441
- methoxy: COC(C)(C)C[N+](=O)[O-]; [CH2]C(C)(C[N+](=O)[O-])OC + [H]; 4.444
- formyl: CC(C)(C=O)C[N+](=O)[O-]; [CH2]C(C)(C=O)C[N+](=O)[O-] + [H]; 4.444
- phenyl: CC(C)(C[N+](=O)[O-])c1ccccc1; [CH2]C(C)(C[N+](=O)[O-])c1ccccc1 + [H]; 4.446
- hydroxymethyl: CC(C)(CO)C[N+](=O)[O-]; [CH2]C(C)(CO)C[N+](=O)[O-] + [H]; 4.451
- ethyl: CCC(C)(C)C[N+](=O)[O-]; [CH2]C(C)(CC)C[N+](=O)[O-] + [H]; 4.453
- methyl: CC(C)(C)C[N+](=O)[O-]; [CH2]C(C)(C)C[N+](=O)[O-] + [H]; 4.454
- vinyl: C=CC(C)(C)C[N+](=O)[O-]; [CH2]C(C)(C=C)C[N+](=O)[O-] + [H]; 4.455
- benzyl: CC(C)(Cc1ccccc1)C[N+](=O)[O-]; [CH2]C(C)(Cc1ccccc1)C[N+](=O)[O-] + [H]; 4.459
- acetoxy: CC(=O)OC(C)(C)C[N+](=O)[O-]; [CH2]C(C)(C[N+](=O)[O-])OC(C)=O + [H]; 4.463
- amino: CC(C)(N)C[N+](=O)[O-]; [CH2]C(C)(N)C[N+](=O)[O-] + [H]; 4.465
- methoxycarbonyl: COC(=O)C(C)(C)C[N+](=O)[O-]; [CH2]C(C)(C[N+](=O)[O-])C(=O)OC + [H]; 4.466
- carboxy: CC(C)(C[N+](=O)[O-])C(=O)O; [CH2]C(C)(C[N+](=O)[O-])C(=O)O + [H]; 4.474
- nitro: CC(C)(C[N+](=O)[O-])[N+](=O)[O-]; [CH2]C(C)(C[N+](=O)[O-])[N+](=O)[O-] + [H]; 4.476
- hydroxy: CC(C)(O)C[N+](=O)[O-]; [CH2]C(C)(O)C[N+](=O)[O-] + [H]; 4.480
- acetamido: CC(=O)NC(C)(C)C[N+](=O)[O-]; [CH2]C(C)(C[N+](=O)[O-])NC(C)=O + [H]; 4.483
- trifluoromethyl: CC(C)(C[N+](=O)[O-])C(F)(F)F; [CH2]C(C)(C[N+](=O)[O-])C(F)(F)F + [H]; 4.486
- ethynyl: C#CC(C)(C)C[N+](=O)[O-]; C#CC([CH2])(C)C[N+](=O)[O-] + [H]; 4.492
- fluoro: CC(C)(F)C[N+](=O)[O-]; [CH2]C(C)(F)C[N+](=O)[O-] + [H]; 4.500
- cyano: CC(C)(C#N)C[N+](=O)[O-]; [CH2]C(C)(C#N)C[N+](=O)[O-] + [H]; 4.505

- vinyl: C=CCCOS(C)(=O)=O; C=C[CH]COS(C)(=O)=O + [H]; 3.748
- 2-furyl: CS(=O)(=O)OCCc1ccco1; CS(=O)(=O)OC[CH]c1ccco1 + [H]; 3.751
- 2-thienyl: CS(=O)(=O)OCCc1cccs1; CS(=O)(=O)OC[CH]c1cccs1 + [H]; 3.772
- 4-aminophenyl: CS(=O)(=O)OCCc1ccc(N)cc1; CS(=O)(=O)OC[CH]c1ccc(N)cc1 + [H]; 3.847
- amino: CS(=O)(=O)OCCN; CS(=O)(=O)OC[CH]N + [H]; 3.854
- 4-cyanophenyl: CS(=O)(=O)OCCc1ccc(C#N)cc1; CS(=O)(=O)OC[CH]c1ccc(C#N)cc1 + [H]; 3.865
- 4-methoxyphenyl: COc1ccc(CCOS(C)(=O)=O)cc1; COc1ccc([CH]COS(C)(=O)=O)cc1 + [H]; 3.867
- 4-chlorophenyl: CS(=O)(=O)OCCc1ccc(Cl)cc1; CS(=O)(=O)OC[CH]c1ccc(Cl)cc1 + [H]; 3.876
- 4-fluorophenyl: CS(=O)(=O)OCCc1ccc(F)cc1; CS(=O)(=O)OC[CH]c1ccc(F)cc1 + [H]; 3.885
- 4-methylphenyl: Cc1ccc(CCOS(C)(=O)=O)cc1; Cc1ccc([CH]COS(C)(=O)=O)cc1 + [H]; 3.889
- propynyl: CC#CCCOS(C)(=O)=O; CC#C[CH]COS(C)(=O)=O + [H]; 3.892
- phenyl: CS(=O)(=O)OCCc1ccccc1; CS(=O)(=O)OC[CH]c1ccccc1 + [H]; 3.902
- ethynyl: C#CCCOS(C)(=O)=O; C#C[CH]COS(C)(=O)=O + [H]; 3.923
- methylthio: CSCCOS(C)(=O)=O; CS[CH]COS(C)(=O)=O + [H]; 3.975
- hydroxy: CS(=O)(=O)OCCO; CS(=O)(=O)OC[CH]O + [H]; 3.997
- acetamido: CC(=O)NCCOS(C)(=O)=O; CC(=O)N[CH]COS(C)(=O)=O + [H]; 4.004
- methoxy: COCCOS(C)(=O)=O; CO[CH]COS(C)(=O)=O + [H]; 4.101
- mercapto: CS(=O)(=O)OCCS; CS(=O)(=O)OC[CH]S + [H]; 4.123
- dimethylphosphino: CP(C)CCOS(C)(=O)=O; CP(C)[CH]COS(C)(=O)=O + [H]; 4.152
- phenoxy: CS(=O)(=O)OCCOc1ccccc1; CS(=O)(=O)OC[CH]Oc1ccccc1 + [H]; 4.156
- cyclopropyl: CS(=O)(=O)OCCC1CC1; CS(=O)(=O)OC[CH]C1CC1 + [H]; 4.184
- dihydroxyboryl: CS(=O)(=O)OCCB(O)O; CS(=O)(=O)OC[CH]B(O)O + [H]; 4.193
- methoxycarbonyl: COC(=O)CCOS(C)(=O)=O; COC(=O)[CH]COS(C)(=O)=O + [H]; 4.241
- chloro: CS(=O)(=O)OCCCl; CS(=O)(=O)OC[CH]Cl + [H]; 4.242
- cyclobutyl: CS(=O)(=O)OCCC1CCC1; CS(=O)(=O)OC[CH]C1CCC1 + [H]; 4.274
- oxiranyl: CS(=O)(=O)OCCC1CO1; CS(=O)(=O)OC[CH]C1CO1 + [H]; 4.287
- acetoxy: CC(=O)OCCOS(C)(=O)=O; CC(=O)O[CH]COS(C)(=O)=O + [H]; 4.287
- methyl: CCCOS(C)(=O)=O; C[CH]COS(C)(=O)=O + [H]; 4.290
- trimethylsilyl: C[Si](C)(C)CCOS(C)(=O)=O; C[Si](C)(C)[CH]COS(C)(=O)=O + [H]; 4.298
- silyl: CS(=O)(=O)OCC[SiH3]; CS(=O)(=O)OC[CH][SiH3] + [H]; 4.307
- methylsulfinyl: CS(=O)CCOS(C)(=O)=O; CS(=O)[CH]COS(C)(=O)=O + [H]; 4.329
- ethyl: CCCCOS(C)(=O)=O; CC[CH]COS(C)(=O)=O + [H]; 4.330
- nitro: CS(=O)(=O)OCC[N+](=O)[O-]; CS(=O)(=O)OC[CH][N+](=O)[O-] + [H]; 4.331
- allyl: C=CCCCOS(C)(=O)=O; C=CC[CH]COS(C)(=O)=O + [H]; 4.341
- 2-oxopropyl: CC(=O)CCCOS(C)(=O)=O; CC(=O)C[CH]COS(C)(=O)=O + [H]; 4.345
- fluoro: CS(=O)(=O)OCCF; CS(=O)(=O)OC[CH]F + [H]; 4.345
- aminomethyl: CS(=O)(=O)OCCCN; CS(=O)(=O)OC[CH]CN + [H]; 4.346
- propargyl: C#CCCCOS(C)(=O)=O; C#CC[CH]COS(C)(=O)=O + [H]; 4.363
- difluoromethyl: CS(=O)(=O)OCCC(F)F; CS(=O)(=O)OC[CH]C(F)F + [H]; 4.459
- H: CCOS(C)(=O)=O; [CH2]COS(C)(=O)=O + [H]; 4.473